Computed positions (Å) and forces (meV/Å, ±9), distorted molecules. Atoms in the order of the SMILES, hydrogens last

# C#CC/C=C\S[C@H](C=C)CF

Energy above the relaxed shape: 2895 meV

atom x y z Fx Fy Fz
C1 1.364 -4.178 1.800 5174 -3924 5313
C2 0.561 -3.665 1.140 -4604 4144 -4075
C3 -0.460 -2.825 0.287 3140 378 3539
C4 0.307 -1.907 -0.616 1236 1287 -698
C5 -0.004 -0.594 -0.860 -2958 -4273 3170
S6 -1.540 0.113 -0.305 -462 -1194 802
C7 -1.053 1.792 -0.015 2899 -588 -1604
C8 -0.824 2.456 -1.326 9059 27 3532
C9 0.514 2.761 -1.579 -218 1426 -1454
C10 -0.018 1.993 1.087 -1234 -539 1838
F11 0.359 3.284 1.388 -431 476 -618
H12 2.028 -4.712 2.581 -1519 1307 -2116
H13 -0.910 -3.620 -0.182 -2068 -1141 -1445
H14 -1.034 -2.271 1.079 -57 -594 -1264
H15 1.282 -2.339 -0.993 -1313 721 185
H16 0.387 0.126 -1.399 3091 2647 -2894
H17 -1.800 2.318 0.295 -5548 2220 2441
H18 -1.381 2.453 -2.122 -3825 -54 -3686
H19 0.819 3.199 -2.578 -783 -651 955
H20 1.442 2.839 -0.937 -1754 -576 -60
H21 -0.383 1.586 2.080 37 127 -1377
H22 0.838 1.484 0.834 2142 -1225 -485

Bond to hydrogen, length, relaxed length, force on H away from its neighbour:
C1–H12 1.156 1.063 -2906
C3–H13 1.027 1.093 2450
C3–H14 1.124 1.091 -1154
C4–H15 1.131 1.083 -1469
C5–H16 0.981 1.084 4766
C7–H17 0.965 1.091 6290
C8–H18 0.972 1.084 5213
C9–H19 1.133 1.080 -1305
C9–H20 1.131 1.080 -1513
C10–H21 1.134 1.088 -1264
C10–H22 1.028 1.090 2511

# CC(=O)C(=O)CC(=O)OC(F)(F)F

Energy above the relaxed shape: 3644 meV

atom x y z Fx Fy Fz
C1 0.298 -3.126 0.573 -2934 -2052 5401
C2 0.590 -1.870 0.101 625 1760 -3336
O3 1.630 -1.346 0.332 1942 2195 618
C4 -0.276 -1.277 -1.012 -3407 -1455 -835
O5 -1.153 -2.010 -1.554 2968 2774 1291
C6 -0.028 0.224 -1.295 -1586 -1162 -5127
C7 -0.301 1.013 -0.207 -349 4130 3475
O8 -0.842 0.807 0.779 -2715 -3717 3715
O9 0.048 2.392 -0.199 3862 -3012 -8662
C10 -0.043 3.273 0.596 -3449 5851 7469
F11 -1.468 3.508 0.830 2519 27 115
F12 0.490 2.908 1.892 -811 1433 -2821
F13 0.418 4.562 0.233 -334 -3314 694
H14 1.047 -3.419 1.299 393 -30 -170
H15 -0.617 -2.867 1.329 1300 -1299 -1972
H16 0.151 -3.912 -0.106 -905 -692 -908
H17 -0.630 0.711 -2.185 667 -1461 1545
H18 0.939 0.404 -1.619 2213 26 -492

Bond to hydrogen, length, relaxed length, force on H away from its neighbour:
C1–H14 1.083 1.085 166
C1–H15 1.215 1.089 -2483
C1–H16 1.049 1.089 1233
C6–H17 1.180 1.087 -2109
C6–H18 1.036 1.089 2225

# C[Si](C)(C)CC(=O)Cl

Energy above the relaxed shape: 1419 meV

atom x y z Fx Fy Fz
C1 1.568 -0.297 1.491 -1177 -2953 420
Si2 0.207 0.238 0.387 46 -1926 -1747
C3 0.852 1.504 -0.845 -2008 -3372 -2030
C4 -1.304 0.679 1.314 560 5973 -6862
C5 -0.223 -1.415 -0.637 -1173 1509 -358
C6 -1.275 -1.124 -1.704 5446 -195 631
O7 -2.403 -1.059 -1.605 -5584 -26 1015
Cl8 -0.594 -0.659 -3.278 773 109 -780
H9 1.819 0.511 2.080 979 1689 1396
H10 2.416 -0.688 0.946 289 108 -92
H11 1.218 -1.137 2.203 456 1270 -1074
H12 0.016 1.752 -1.547 820 48 507
H13 1.678 1.058 -1.429 -368 347 345
H14 1.140 2.298 -0.305 1220 3176 1560
H15 -1.661 -0.014 1.844 -2521 -5101 4734
H16 -1.109 1.647 1.743 -295 198 858
H17 -2.157 0.893 0.497 1804 -382 1572
H18 -0.594 -2.192 0.004 -420 -204 529
H19 0.651 -1.781 -1.095 1151 -266 -622

Bond to hydrogen, length, relaxed length, force on H away from its neighbour:
C1–H9 1.031 1.091 2360
C1–H10 1.081 1.090 234
C1–H11 1.155 1.091 -1723
C3–H12 1.119 1.090 -920
C3–H13 1.106 1.090 -597
C3–H14 1.002 1.093 3706
C4–H15 0.943 1.092 7366
C4–H16 1.077 1.090 466
C4–H17 1.200 1.091 -2420
C5–H18 1.073 1.090 609
C5–H19 1.052 1.088 1319